Torsional energies (calculated, gas phase, the rest relaxed at each angle, atoms numbered as in the SMILES, hydrogens last, ±0.1 kcal/mol):

N#C/C=C/c1cccs1:

C3-C4-C5-C6 angle (degrees)  relative energy (kcal/mol)
0                            1.2
15                           1.3
30                           1.7
45                           2.5
60                           3.7
75                           4.9
90                           5.6
105                          5.2
120                          3.8
135                          2.2
150                          1.0
165                          0.3
180                          0.0
195                          0.3
210                          1.0
225                          2.2
240                          3.8
255                          5.2
270                          5.6
285                          4.9
300                          3.7
315                          2.5
330                          1.7
345                          1.3

F[C@@H](S)CBr:

F1-C2-C4-Br5 angle (degrees)  relative energy (kcal/mol)
0                             6.7
15                            5.3
30                            3.0
45                            1.0
60                            0.0
75                            0.4
90                            1.9
105                           3.4
120                           3.9
135                           3.0
150                           1.7
165                           0.8
180                           1.2
195                           2.6
210                           4.5
225                           5.9
240                           5.7
255                           4.0
270                           1.9
285                           0.3
300                           0.1
315                           1.4
330                           3.8
345                           6.1

C=C[C@@H]1CC[C@@H]([SiH3])C1:

C1-C2-C3-C4 angle (degrees)  relative energy (kcal/mol)
0                            0.8
15                           1.2
30                           1.9
45                           2.5
60                           2.6
75                           2.5
90                           2.1
105                          1.3
120                          0.9
135                          1.1
150                          1.6
165                          2.3
180                          2.6
195                          1.9
210                          0.9
225                          0.2
240                          0.0
255                          0.3
270                          1.1
285                          2.0
300                          2.6
315                          2.4
330                          1.7
345                          1.0

N#CCCC(=N)F:

C2-C3-C4-C5 angle (degrees)  relative energy (kcal/mol)
0                            5.5
15                           4.5
30                           2.8
45                           1.2
60                           0.3
75                           0.3
90                           1.2
105                          2.3
120                          2.9
135                          2.5
150                          1.4
165                          0.4
180                          0.0
195                          0.4
210                          1.4
225                          2.5
240                          2.9
255                          2.3
270                          1.2
285                          0.3
300                          0.3
315                          1.2
330                          2.8
345                          4.5

O=C(O)[C@@H]1COC1=O:

O1-C2-C4-C5 angle (degrees)  relative energy (kcal/mol)
0                            0.0
15                           0.0
30                           0.4
45                           1.0
60                           1.5
75                           2.0
90                           2.3
105                          2.5
120                          2.7
135                          2.7
150                          2.5
165                          2.2
180                          1.7
195                          1.2
210                          1.0
225                          1.0
240                          1.3
255                          1.7
270                          2.1
285                          2.4
300                          2.3
315                          1.7
330                          0.9
345                          0.3